## Conformers, calculated (isolated molecules, atoms numbered as in the SMILES, hydrogens last, ±0.4 kJ/mol)

### C(=N\C1CCC1)/C1CCCSCCC1

| conformer | shape | relative energy (kJ/mol) |
| --- | --- | --- |
| 1 | C1-N2-C3-C4 -130°; N2-C1-C7-C8 -124° | 0.00 |
| 2 | C1-N2-C3-C4 -131°; N2-C1-C7-C8 -3° | 4.03 |
| 3 | C1-N2-C3-C4 -129°; N2-C1-C7-C8 114° | 4.11 |
| 4 | C1-N2-C3-C4 135°; N2-C1-C7-C8 -115° | 12.20 |

### CC(=O)OB(O)c1n[nH]c(C)c1C(=O)O

| conformer | shape | relative energy (kJ/mol) |
| --- | --- | --- |
| 1 | C1-C2-O4-B5 71°; C2-O4-B5-O6 2°; O4-B5-O6-H19 179°; O4-B5-C7-N8 0°; C10-C12-C13-O14 -180°; hydrogen bond O6-H···O14 1.74 Å | 0.00 |
| 2 | C1-C2-O4-B5 160°; C2-O4-B5-O6 151°; O4-B5-O6-H19 -180°; O4-B5-C7-N8 157°; C10-C12-C13-O14 168° | 3.25 |
| 3 | C1-C2-O4-B5 153°; C2-O4-B5-O6 167°; O4-B5-O6-H19 -4°; O4-B5-C7-N8 137°; C10-C12-C13-O14 177° | 11.44 |
| 4 | C1-C2-O4-B5 158°; C2-O4-B5-O6 166°; O4-B5-O6-H19 -4°; O4-B5-C7-N8 134°; C10-C12-C13-O14 -4° | 17.18 |
| 5 | C1-C2-O4-B5 -145°; C2-O4-B5-O6 -163°; O4-B5-O6-H19 8°; O4-B5-C7-N8 50°; C10-C12-C13-O14 -169° | 21.74 |

### O=[N+]([O-])c1ccc([C@@H]2CC[C@H](Br)CC2)cc1

| conformer | shape | relative energy (kJ/mol) |
| --- | --- | --- |
| 1 | O1-N2-C4-C5 0°; C6-C7-C8-C9 -118°; C7 on C8 equatorial; Br12 on C11 axial | 0.00 |
| 2 | O1-N2-C4-C5 -177°; C6-C7-C8-C9 -3°; C7 on C8 axial; Br12 on C11 equatorial | 11.93 |
| 3 | O1-N2-C4-C5 180°; C6-C7-C8-C9 -116°; C7 on C8 axial; Br12 on C11 equatorial | 17.62 |
| 4 | O1-N2-C4-C5 -179°; C6-C7-C8-C9 -112° | 29.12 |
| 5 | O1-N2-C4-C5 0°; C6-C7-C8-C9 -115° | 30.12 |

### COC(CCCO)(OC)OC(C)=O

| conformer | shape | relative energy (kJ/mol) |
| --- | --- | --- |
| 1 | C1-O2-C3-C4 -180°; O2-C3-C4-C5 -72°; C3-C4-C5-C6 79°; C4-C5-C6-O7 -80°; C5-C6-O7-H23 57°; hydrogen bond O7-H···O2 1.90 Å | 0.00 |
| 2 | C1-O2-C3-C4 -53°; O2-C3-C4-C5 -165°; C3-C4-C5-C6 -173°; C4-C5-C6-O7 -177°; C5-C6-O7-H23 -60° | 1.60 |
| 3 | C1-O2-C3-C4 -179°; O2-C3-C4-C5 -77°; C3-C4-C5-C6 70°; C4-C5-C6-O7 63°; C5-C6-O7-H23 -165° | 3.82 |
| 4 | C1-O2-C3-C4 66°; O2-C3-C4-C5 71°; C3-C4-C5-C6 -59°; C4-C5-C6-O7 -172°; C5-C6-O7-H23 -173° | 7.60 |
| 5 | C1-O2-C3-C4 176°; O2-C3-C4-C5 -70°; C3-C4-C5-C6 82°; C4-C5-C6-O7 -79°; C5-C6-O7-H23 53°; hydrogen bond O7-H···O2 1.88 Å | 8.43 |

### C=CCC(=S)CC(N)=O

| conformer | shape | relative energy (kJ/mol) |
| --- | --- | --- |
| 1 | C1-C2-C3-C4 111°; C2-C3-C4-S5 107°; C3-C4-C6-C7 -79°; C4-C6-C7-N8 -88°; C6-C7-N8-H17 169° | 0.00 |
| 2 | C1-C2-C3-C4 116°; C2-C3-C4-S5 -116°; C3-C4-C6-C7 -97°; C4-C6-C7-N8 -68°; C6-C7-N8-H17 172° | 2.64 |
| 3 | C1-C2-C3-C4 -113°; C2-C3-C4-S5 -73°; C3-C4-C6-C7 -64°; C4-C6-C7-N8 -77°; C6-C7-N8-H17 13° | 4.18 |

### C#CC[C@H]1C(=O)N[C@H]1N(C)C

| conformer | shape | relative energy (kJ/mol) |
| --- | --- | --- |
| 1 | C2-C3-C4-C5 165°; N7-C8-N9-C10 -177° | 0.00 |
| 2 | C2-C3-C4-C5 -173°; N7-C8-N9-C10 -166° | 5.40 |
| 3 | C2-C3-C4-C5 76°; N7-C8-N9-C10 -55° | 7.97 |
| 4 | C2-C3-C4-C5 -38°; N7-C8-N9-C10 -52° | 12.37 |